Vibrations (computed, gas phase, harmonic)

CN(c1cnn[nH]1)[C@@H]1CCC[C@@H]2SCN[C@H]21, C10H17N5S:

Harmonic vibrations (cm^-1): 48, 59, 95, 110, 145, 150, 188, 217, 249, 264, 296, 300, 324, 371, 407, 432, 460, 513, 519, 565, 594, 650, 687, 708, 731, 786, 800, 823, 857, 859, 881, 888, 925, 975, 986, 995, 1014, 1058, 1066, 1080, 1087, 1102, 1106, 1117, 1133, 1139, 1158, 1160, 1190, 1209, 1230, 1237, 1250, 1262, 1290, 1301, 1315, 1334, 1349, 1365, 1367, 1373, 1382, 1385, 1401, 1428, 1449, 1462, 1477, 1492, 1493, 1497, 1508, 1508, 1526, 1626, 2996, 3002, 3010, 3025, 3026, 3033, 3043, 3072, 3085, 3086, 3092, 3097, 3134, 3146, 3278, 3505, 3526
Zero-point energy: 741.3 kJ/mol
Entropy at 298.15 K (vibrations below 60 cm^-1 counted as 60): 493.8 J/(mol K)
Rotational constants (GHz): 0.750, 0.367, 0.295

CN(c1cnn[nH]1)[C@@H]1CCC[C@H]2SCN[C@@H]12, C10H17N5S:

Harmonic vibrations (cm^-1): 40, 50, 89, 98, 126, 146, 184, 231, 244, 282, 285, 309, 347, 384, 418, 446, 461, 502, 515, 594, 626, 667, 684, 715, 727, 740, 782, 804, 842, 857, 889, 904, 916, 944, 984, 987, 1000, 1016, 1054, 1071, 1077, 1085, 1101, 1117, 1124, 1146, 1150, 1164, 1178, 1220, 1234, 1240, 1254, 1264, 1295, 1296, 1315, 1335, 1345, 1354, 1366, 1376, 1395, 1400, 1404, 1416, 1456, 1465, 1478, 1489, 1496, 1503, 1506, 1516, 1525, 1641, 2997, 3020, 3030, 3039, 3046, 3047, 3061, 3066, 3083, 3087, 3094, 3099, 3135, 3135, 3278, 3524, 3547
Zero-point energy: 741.5 kJ/mol
Entropy at 298.15 K (vibrations below 60 cm^-1 counted as 60): 494.9 J/(mol K)
Rotational constants (GHz): 0.849, 0.355, 0.282